## Electron affinities of radicals, computed (gas phase, 298.15 K, from a machine-learned potential, ±0.019 eV)

{"radical": "CC(C)C(C)C[O]", "anion": "CC(C)C(C)C[O-]", "electron_affinity_ev": 1.903}